Enthalpies of homolysis, calculated (gas phase, 298.15 K, some bonds left out, machine-learned potential, ±0.5 kcal/mol):

**C=CC(C(F)F)S(C)=O**

{"bond": "C-C", "radicals_formed": "[CH]=C + CS(=O)[CH]C(F)F", "enthalpy_of_homolysis_kcal_per_mol": 101.0}
{"bond": "C-C", "radicals_formed": "C=C[CH]S(C)=O + F[CH]F", "enthalpy_of_homolysis_kcal_per_mol": 78.2}
{"bond": "C-F", "radicals_formed": "C=CC([CH]F)S(C)=O + [F]", "enthalpy_of_homolysis_kcal_per_mol": 118.3}
{"bond": "C-S", "radicals_formed": "C=C[CH]C(F)F + C[S]=O", "enthalpy_of_homolysis_kcal_per_mol": 39.0}
{"bond": "C-S", "radicals_formed": "C=CC([S]=O)C(F)F + [CH3]", "enthalpy_of_homolysis_kcal_per_mol": 55.0}
{"bond": "C-H", "radicals_formed": "[CH]=CC(C(F)F)S(C)=O + [H]", "enthalpy_of_homolysis_kcal_per_mol": 111.7}
{"bond": "C-H", "radicals_formed": "C=[C]C(C(F)F)S(C)=O + [H]", "enthalpy_of_homolysis_kcal_per_mol": 109.1}
{"bond": "C-H", "radicals_formed": "C=C[C](C(F)F)S(C)=O + [H]", "enthalpy_of_homolysis_kcal_per_mol": 87.7}
{"bond": "C-H", "radicals_formed": "C=CC([C](F)F)S(C)=O + [H]", "enthalpy_of_homolysis_kcal_per_mol": 101.0}
{"bond": "C-H", "radicals_formed": "[CH2]S(=O)C(C=C)C(F)F + [H]", "enthalpy_of_homolysis_kcal_per_mol": 101.6}

**C#CC1CCCC(C(N)=O)N1**

{"bond": "C-C", "radicals_formed": "[C]#C + NC(=O)C1CCC[CH]N1", "enthalpy_of_homolysis_kcal_per_mol": 117.6}
{"bond": "C-C", "radicals_formed": "C#CC1CCC[CH]N1 + N[C]=O", "enthalpy_of_homolysis_kcal_per_mol": 82.1}
{"bond": "C-N", "radicals_formed": "C#CC1CCCC([C]=O)N1 + [NH2]", "enthalpy_of_homolysis_kcal_per_mol": 100.5}
{"bond": "C-H", "radicals_formed": "[C]#CC1CCCC(C(N)=O)N1 + [H]", "enthalpy_of_homolysis_kcal_per_mol": 132.7}
{"bond": "C-H", "radicals_formed": "C#C[C]1CCCC(C(N)=O)N1 + [H]", "enthalpy_of_homolysis_kcal_per_mol": 81.8}
{"bond": "C-H", "radicals_formed": "C#CC1[CH]CCC(C(N)=O)N1 + [H]", "enthalpy_of_homolysis_kcal_per_mol": 101.3}
{"bond": "C-H", "radicals_formed": "C#CC1C[CH]CC(C(N)=O)N1 + [H]", "enthalpy_of_homolysis_kcal_per_mol": 99.8}
{"bond": "C-H", "radicals_formed": "C#CC1CC[CH]C(C(N)=O)N1 + [H]", "enthalpy_of_homolysis_kcal_per_mol": 100.2}
{"bond": "N-H", "radicals_formed": "C#CC1CCCC(C([NH])=O)N1 + [H]", "enthalpy_of_homolysis_kcal_per_mol": 113.2}
{"bond": "N-H", "radicals_formed": "C#CC1CCCC(C(N)=O)[N]1 + [H]", "enthalpy_of_homolysis_kcal_per_mol": 95.0}

**COc1nc(CN)cs1**

{"bond": "C-O", "radicals_formed": "[CH3] + NCc1csc([O])n1", "enthalpy_of_homolysis_kcal_per_mol": 56.7}
{"bond": "C-O", "radicals_formed": "C[O] + NCc1cs[c]n1", "enthalpy_of_homolysis_kcal_per_mol": 104.1}
{"bond": "C-C", "radicals_formed": "COc1n[c]cs1 + [CH2]N", "enthalpy_of_homolysis_kcal_per_mol": 99.3}
{"bond": "C-N", "radicals_formed": "[CH2]c1csc(OC)n1 + [NH2]", "enthalpy_of_homolysis_kcal_per_mol": 73.1}
{"bond": "C-H", "radicals_formed": "[CH2]Oc1nc(CN)cs1 + [H]", "enthalpy_of_homolysis_kcal_per_mol": 99.4}
{"bond": "C-H", "radicals_formed": "COc1nc([CH]N)cs1 + [H]", "enthalpy_of_homolysis_kcal_per_mol": 79.8}
{"bond": "N-H", "radicals_formed": "COc1nc(C[NH])cs1 + [H]", "enthalpy_of_homolysis_kcal_per_mol": 100.1}
{"bond": "C-H", "radicals_formed": "COc1nc(CN)[c]s1 + [H]", "enthalpy_of_homolysis_kcal_per_mol": 118.6}

**COCPC**

{"bond": "C-O", "radicals_formed": "[CH3] + CPC[O]", "enthalpy_of_homolysis_kcal_per_mol": 76.2}
{"bond": "C-O", "radicals_formed": "C[O] + [CH2]PC", "enthalpy_of_homolysis_kcal_per_mol": 79.1}
{"bond": "C-P", "radicals_formed": "[CH2]OC + C[PH]", "enthalpy_of_homolysis_kcal_per_mol": 67.1}
{"bond": "C-P", "radicals_formed": "COC[PH] + [CH3]", "enthalpy_of_homolysis_kcal_per_mol": 74.3}
{"bond": "C-H", "radicals_formed": "[CH2]OCPC + [H]", "enthalpy_of_homolysis_kcal_per_mol": 96.2}
{"bond": "C-H", "radicals_formed": "CO[CH]PC + [H]", "enthalpy_of_homolysis_kcal_per_mol": 91.3}
{"bond": "P-H", "radicals_formed": "COC[P]C + [H]", "enthalpy_of_homolysis_kcal_per_mol": 81.9}
{"bond": "C-H", "radicals_formed": "[CH2]PCOC + [H]", "enthalpy_of_homolysis_kcal_per_mol": 98.8}

**COc1ccc(C=N)cc1**

{"bond": "C-O", "radicals_formed": "[CH3] + N=Cc1ccc([O])cc1", "enthalpy_of_homolysis_kcal_per_mol": 64.3}
{"bond": "C-O", "radicals_formed": "C[O] + N=Cc1cc[c]cc1", "enthalpy_of_homolysis_kcal_per_mol": 102.5}
{"bond": "C-C", "radicals_formed": "COc1cc[c]cc1 + [CH]=N", "enthalpy_of_homolysis_kcal_per_mol": 106.4}
{"bond": "C-H", "radicals_formed": "[CH2]Oc1ccc(C=N)cc1 + [H]", "enthalpy_of_homolysis_kcal_per_mol": 97.8}
{"bond": "C-H", "radicals_formed": "COc1[c]cc(C=N)cc1 + [H]", "enthalpy_of_homolysis_kcal_per_mol": 112.5}
{"bond": "C-H", "radicals_formed": "COc1c[c]c(C=N)cc1 + [H]", "enthalpy_of_homolysis_kcal_per_mol": 112.8}
{"bond": "C-H", "radicals_formed": "COc1ccc([C]=N)cc1 + [H]", "enthalpy_of_homolysis_kcal_per_mol": 96.8}
{"bond": "N-H", "radicals_formed": "COc1ccc(C=[N])cc1 + [H]", "enthalpy_of_homolysis_kcal_per_mol": 91.5}

**CC(=O)NCC(=O)Nc1cccc(C(=O)O)c1**

{"bond": "C-C", "radicals_formed": "[CH3] + O=[C]NCC(=O)Nc1cccc(C(=O)O)c1", "enthalpy_of_homolysis_kcal_per_mol": 91.5}
{"bond": "C-N", "radicals_formed": "C[C]=O + [NH]CC(=O)Nc1cccc(C(=O)O)c1", "enthalpy_of_homolysis_kcal_per_mol": 96.2}
{"bond": "C-N", "radicals_formed": "CC([NH])=O + [CH2]C(=O)Nc1cccc(C(=O)O)c1", "enthalpy_of_homolysis_kcal_per_mol": 94.3}
{"bond": "C-C", "radicals_formed": "[CH2]NC(C)=O + O=[C]Nc1cccc(C(=O)O)c1", "enthalpy_of_homolysis_kcal_per_mol": 84.1}
{"bond": "C-N", "radicals_formed": "CC(=O)NC[C]=O + [NH]c1cccc(C(=O)O)c1", "enthalpy_of_homolysis_kcal_per_mol": 88.5}
{"bond": "C-N", "radicals_formed": "CC(=O)NCC([NH])=O + O=C(O)c1c[c]ccc1", "enthalpy_of_homolysis_kcal_per_mol": 113.3}
{"bond": "C-C", "radicals_formed": "CC(=O)NCC(=O)Nc1c[c]ccc1 + O=[C]O", "enthalpy_of_homolysis_kcal_per_mol": 106.7}
{"bond": "C-O", "radicals_formed": "CC(=O)NCC(=O)Nc1cccc([C]=O)c1 + [OH]", "enthalpy_of_homolysis_kcal_per_mol": 109.5}
{"bond": "C-H", "radicals_formed": "[CH2]C(=O)NCC(=O)Nc1cccc(C(=O)O)c1 + [H]", "enthalpy_of_homolysis_kcal_per_mol": 98.5}
{"bond": "N-H", "radicals_formed": "CC(=O)[N]CC(=O)Nc1cccc(C(=O)O)c1 + [H]", "enthalpy_of_homolysis_kcal_per_mol": 108.8}
{"bond": "C-H", "radicals_formed": "CC(=O)N[CH]C(=O)Nc1cccc(C(=O)O)c1 + [H]", "enthalpy_of_homolysis_kcal_per_mol": 85.3}
{"bond": "N-H", "radicals_formed": "CC(=O)NCC(=O)[N]c1cccc(C(=O)O)c1 + [H]", "enthalpy_of_homolysis_kcal_per_mol": 99.7}
{"bond": "C-H", "radicals_formed": "CC(=O)NCC(=O)Nc1[c]ccc(C(=O)O)c1 + [H]", "enthalpy_of_homolysis_kcal_per_mol": 113.4}
{"bond": "C-H", "radicals_formed": "CC(=O)NCC(=O)Nc1c[c]cc(C(=O)O)c1 + [H]", "enthalpy_of_homolysis_kcal_per_mol": 112.8}
{"bond": "C-H", "radicals_formed": "CC(=O)NCC(=O)Nc1cc[c]c(C(=O)O)c1 + [H]", "enthalpy_of_homolysis_kcal_per_mol": 114.5}
{"bond": "O-H", "radicals_formed": "CC(=O)NCC(=O)Nc1cccc(C([O])=O)c1 + [H]", "enthalpy_of_homolysis_kcal_per_mol": 109.2}
{"bond": "C-H", "radicals_formed": "CC(=O)NCC(=O)Nc1[c]c(C(=O)O)ccc1 + [H]", "enthalpy_of_homolysis_kcal_per_mol": 114.9}